## Reaction thermochemistry, calculated (gas phase, 298.15 K, ±0.4 to 0.7 kcal/mol)

{"reaction": "CNB(O)O + O=C=O ⇌ O=C(O)CNB(O)O", "type": "reverse of the loss of carbon dioxide", "delta_h_kcal_per_mol": 4.9}
{"reaction": "O=C(O)C(Cl)NB(O)O + Cl ⇌ O=C(O)CNB(O)O + ClCl", "type": "reverse of the chlorination of a saturated carbon", "delta_h_kcal_per_mol": 29.2}
{"reaction": "CCNB(O)O + O=CO ⇌ O=C(O)CNB(O)O + C", "type": "reverse of the exchange of groups with methane", "delta_h_kcal_per_mol": -9.7}
{"reaction": "CC(=O)O + CNB(O)O ⇌ O=C(O)CNB(O)O + C", "type": "reverse of the exchange of groups with methane", "delta_h_kcal_per_mol": -4.2}
{"reaction": "SC1(Cl)CC1 ⇌ SC1=CC1 + Cl", "type": "reverse of the addition of hydrogen chloride to the C=C bond", "delta_h_kcal_per_mol": 34.8}
{"reaction": "SC1CC1 ⇌ SC1=CC1 + [H][H]", "type": "reverse of the hydrogenation of the C=C bond", "delta_h_kcal_per_mol": 51.3}
{"reaction": "SC1(Br)CC1Br ⇌ SC1=CC1 + BrBr", "type": "reverse of the addition of bromine to the C=C bond", "delta_h_kcal_per_mol": 44.3}
{"reaction": "SC1CC1Cl ⇌ SC1=CC1 + Cl", "type": "reverse of the addition of hydrogen chloride to the C=C bond", "delta_h_kcal_per_mol": 34.9}
{"reaction": "C#CC=C(Br)C(Br)C(F)(F)F ⇌ C#CC=C=CC(F)(F)F + BrBr", "type": "reverse of the addition of bromine to the C=C bond", "delta_h_kcal_per_mol": 35.4}
{"reaction": "C#CC=C=CC + FC(F)F ⇌ C#CC=C=CC(F)(F)F + C", "type": "reverse of the exchange of groups with methane", "delta_h_kcal_per_mol": -3.9}
{"reaction": "C#CC=C(O)CC(F)(F)F ⇌ C#CC=C=CC(F)(F)F + O", "type": "reverse of the addition of water to the C=C bond", "delta_h_kcal_per_mol": 34.2}
{"reaction": "C=CC=C=CC(F)(F)F ⇌ C#CC=C=CC(F)(F)F + [H][H]", "type": "reverse of the hydrogenation of the C#C bond to C=C", "delta_h_kcal_per_mol": 44.5}
{"reaction": "CSCOCC=NO + O ⇌ CSCOCC=O + NO", "type": "reverse of the oxime formation", "delta_h_kcal_per_mol": 13.7}
{"reaction": "COC(O)COCSC ⇌ CSCOCC=O + CO", "type": "reverse of the addition of methanol to the carbonyl group", "delta_h_kcal_per_mol": 13.7}
{"reaction": "O=CCOCSCCl + Cl ⇌ CSCOCC=O + ClCl", "type": "reverse of the chlorination of a saturated carbon", "delta_h_kcal_per_mol": 27.2}
{"reaction": "CC=O + COCSC ⇌ CSCOCC=O + C", "type": "reverse of the exchange of groups with methane", "delta_h_kcal_per_mol": -2.3}
{"reaction": "CC#CNC(=O)OC + O ⇌ CC#CNC(=O)O + CO", "type": "reverse of the esterification with methanol", "delta_h_kcal_per_mol": 4.6}
{"reaction": "O=C(O)NC#CCCl + Cl ⇌ CC#CNC(=O)O + ClCl", "type": "reverse of the chlorination of a saturated carbon", "delta_h_kcal_per_mol": 23.6}
{"reaction": "CC#CN + O=C(O)O ⇌ CC#CNC(=O)O + O", "type": "reverse of the hydrolysis of the C(=O)-N bond", "delta_h_kcal_per_mol": -3.3}
{"reaction": "C#CNC(=O)O + CC ⇌ CC#CNC(=O)O + C", "type": "reverse of the exchange of groups with methane", "delta_h_kcal_per_mol": -6.9}
{"reaction": "C=CC=O + CC1CO1 ⇌ C=C(C=O)C1CO1 + C", "type": "reverse of the exchange of groups with methane", "delta_h_kcal_per_mol": -5.3}
{"reaction": "C=C(C=O)C1(Cl)CO1 + Cl ⇌ C=C(C=O)C1CO1 + ClCl", "type": "reverse of the chlorination of a saturated carbon", "delta_h_kcal_per_mol": 28.3}
{"reaction": "C=C(C=NO)C1CO1 + O ⇌ C=C(C=O)C1CO1 + NO", "type": "reverse of the oxime formation", "delta_h_kcal_per_mol": 13.6}
{"reaction": "CC(O)(C=O)C1CO1 ⇌ C=C(C=O)C1CO1 + O", "type": "reverse of the addition of water to the C=C bond", "delta_h_kcal_per_mol": 10.4}
{"reaction": "Oc1cnccc1OCCl + Cl ⇌ COc1ccncc1O + ClCl", "type": "reverse of the chlorination of a saturated carbon", "delta_h_kcal_per_mol": 28.8}
{"reaction": "COc1c(O)cncc1Cl + Cl ⇌ COc1ccncc1O + ClCl", "type": "reverse of the chlorination of the aromatic ring", "delta_h_kcal_per_mol": 24.5}
{"reaction": "COc1cc(Cl)ncc1O + Cl ⇌ COc1ccncc1O + ClCl", "type": "reverse of the chlorination of the aromatic ring", "delta_h_kcal_per_mol": 30.5}
{"reaction": "COc1c(O)cncc1[N+](=O)[O-] + O ⇌ COc1ccncc1O + O[N+](=O)[O-]", "type": "reverse of the nitration of the aromatic ring with nitric acid", "delta_h_kcal_per_mol": 21.5}
{"reaction": "O=S(CCl)C(O)S + Cl ⇌ CS(=O)C(O)S + ClCl", "type": "reverse of the chlorination of a saturated carbon", "delta_h_kcal_per_mol": 25.0}
{"reaction": "CS(=O)C(O)(S)Cl + Cl ⇌ CS(=O)C(O)S + ClCl", "type": "reverse of the chlorination of a saturated carbon", "delta_h_kcal_per_mol": 27.4}
{"reaction": "CS(=O)C(=O)S + [H][H] ⇌ CS(=O)C(O)S", "type": "reverse of the loss of hydrogen from the alcohol", "delta_h_kcal_per_mol": -10.7}
{"reaction": "CC1CCCCCC1C ⇌ C1CCC2CCC2CC1 + [H][H]", "type": "reverse of the opening of the four-membered ring with hydrogen", "delta_h_kcal_per_mol": 30.8}
{"reaction": "CCC1CCCCCC1 ⇌ C1CCC2CCC2CC1 + [H][H]", "type": "reverse of the opening of the four-membered ring with hydrogen", "delta_h_kcal_per_mol": 30.0}
{"reaction": "ClC1CCCC2CCC2C1 + Cl ⇌ C1CCC2CCC2CC1 + ClCl", "type": "reverse of the chlorination of a saturated carbon", "delta_h_kcal_per_mol": 32.3}
{"reaction": "ClC1CCC2CCC2CC1 + Cl ⇌ C1CCC2CCC2CC1 + ClCl", "type": "reverse of the chlorination of a saturated carbon", "delta_h_kcal_per_mol": 32.3}
{"reaction": "NC1CCN(F)C1Cl + Cl ⇌ NC1CCN(F)C1 + ClCl", "type": "reverse of the chlorination of a saturated carbon", "delta_h_kcal_per_mol": 29.6}
{"reaction": "NC1CC(Cl)N(F)C1 + Cl ⇌ NC1CCN(F)C1 + ClCl", "type": "reverse of the chlorination of a saturated carbon", "delta_h_kcal_per_mol": 29.7}
{"reaction": "CC(=O)O + CNCO ⇌ O=C(O)CNCO + C", "type": "reverse of the exchange of groups with methane", "delta_h_kcal_per_mol": -4.9}
{"reaction": "O=C(O)CNC(O)Cl + Cl ⇌ O=C(O)CNCO + ClCl", "type": "reverse of the chlorination of a saturated carbon", "delta_h_kcal_per_mol": 32.5}
{"reaction": "COC(=O)CNCO + O ⇌ O=C(O)CNCO + CO", "type": "reverse of the esterification with methanol", "delta_h_kcal_per_mol": 2.9}
{"reaction": "CNCO + O=C=O ⇌ O=C(O)CNCO", "type": "reverse of the loss of carbon dioxide", "delta_h_kcal_per_mol": 4.2}